Computed positions (Å), relaxed molecules. Atoms in the order of the SMILES, hydrogens last

atom x y z
O1 -0.110 2.011 2.048
C2 0.375 1.217 1.300
O3 1.510 0.536 1.576
C4 1.779 -0.428 0.550
C5 0.996 0.031 -0.672
Br6 2.068 1.226 -1.775
C7 -0.170 0.788 -0.058
C8 -1.406 -0.061 0.150
C9 -1.913 -0.965 -0.876
O10 -1.199 -1.471 0.260
H11 1.410 -1.399 0.879
H12 2.852 -0.460 0.392
H13 0.716 -0.797 -1.313
H14 -0.446 1.680 -0.615
H15 -2.106 0.347 0.870
H16 -1.390 -1.051 -1.820
H17 -2.967 -1.206 -0.893

SMILES: O=C1OC[C@H](Br)[C@H]1[C@H]1CO1

---

atom x y z
C1 1.341 1.590 -1.690
C2 1.061 0.317 -0.946
O3 1.805 -0.661 -1.074
C4 -0.100 0.273 -0.073
C5 -0.400 -0.839 0.653
O6 0.342 -1.950 0.601
Si7 -1.872 -0.944 1.820
H8 0.488 1.852 -2.317
H9 1.485 2.406 -0.980
H10 2.230 1.473 -2.302
H11 -0.734 1.143 0.008
H12 1.076 -1.763 -0.035
H13 -2.619 0.322 1.712
H14 -2.721 -2.081 1.429
H15 -1.384 -1.136 3.196

SMILES: CC(=O)/C=C(\O)[SiH3]

---

atom x y z
C1 -3.075 -0.512 -3.027
O2 -1.783 0.056 -3.119
C3 -0.952 -0.128 -2.061
C4 0.303 0.473 -2.164
C5 1.218 0.341 -1.133
C6 0.904 -0.389 0.013
C7 1.890 -0.517 1.152
O8 2.171 -1.852 1.468
C9 1.322 0.190 2.378
O10 1.057 -0.451 3.371
C11 1.156 1.688 2.294
S12 -0.111 2.347 3.396
C13 -0.346 -0.988 0.103
C14 -1.278 -0.865 -0.924
H15 -3.026 -1.599 -2.955
H16 -3.589 -0.232 -3.941
H17 -3.619 -0.115 -2.168
H18 0.540 1.030 -3.060
H19 2.193 0.801 -1.225
H20 2.814 0.001 0.869
H21 1.866 -1.980 2.376
H22 0.892 1.974 1.279
H23 2.132 2.127 2.518
H24 0.161 1.510 4.404
H25 -0.600 -1.566 0.981
H26 -2.240 -1.344 -0.825

SMILES: COc1ccc([C@H](O)C(=O)CS)cc1

---

atom x y z
C1 -0.247 -2.016 2.680
C2 0.719 -1.514 1.650
O3 1.785 -2.072 1.454
C4 0.290 -0.272 0.904
C5 0.993 0.026 -0.393
O6 2.205 -0.501 -0.583
C7 0.474 0.816 -1.360
C8 -0.810 1.488 -1.280
O9 -1.541 1.520 -0.299
C10 -1.245 2.233 -2.529
Br11 -1.563 0.979 -3.978
H12 0.229 -2.765 3.305
H13 -1.104 -2.455 2.169
H14 -0.622 -1.191 3.284
H15 0.448 0.566 1.592
H16 -0.787 -0.280 0.746
H17 2.368 -1.156 0.124
H18 1.055 0.934 -2.265
H19 -0.474 2.913 -2.882
H20 -2.176 2.750 -2.341

SMILES: CC(=O)C/C(O)=C\C(=O)CBr